## Reaction enthalpies from bond strengths (computed, gas phase, 298.15 K, bond dissociation enthalpies in kJ/mol, machine-learned potential, ±2 kJ/mol)

C=CC(=O)COC(C)=O + Br -> CC(=O)OCBr + C=CC=O
Broken: C-C in C=CC(=O)COC(C)=O 339.7, Br-H in Br 364.7
Formed: C-Br in CC(=O)OCBr 276.8, C-H in C=CC=O 379.0
ΔH = 704.4 - 655.8 = 48.6 kJ/mol

C=CC(=O)CP(C)C + ClCl -> C=CC(=O)C(Cl)P(C)C + Cl
Broken: C-H in C=CC(=O)CP(C)C 371.9, Cl-Cl in ClCl 242.0
Formed: C-Cl in C=CC(=O)C(Cl)P(C)C 292.8, H-Cl in Cl 431.1
ΔH = 613.9 - 723.9 = -110.0 kJ/mol

C=CC(=O)CS(C)=O + Br -> CS(=O)CBr + C=CC=O
Broken: C-C in C=CC(=O)CS(C)=O 348.0, Br-H in Br 364.7
Formed: C-Br in CS(=O)CBr 285.2, C-H in C=CC=O 379.0
ΔH = 712.7 - 664.2 = 48.5 kJ/mol

C=CCC=CC(=O)CC + ClCl -> C=CCCl + CCC(=O)C=CCl
Broken: C-C in C=CCC=CC(=O)CC 361.1, Cl-Cl in ClCl 242.0
Formed: C-Cl in C=CCCl 290.4, C-Cl in CCC(=O)C=CCl 394.5
ΔH = 603.1 - 684.9 = -81.8 kJ/mol

CC(=O)C=CC(=O)O + OO -> O + CC(=O)C(O)=CC(=O)O
Broken: H-C in CC(=O)C=CC(=O)O 458.2, O-O in OO 209.5
Formed: H-O in O 496.4, C-O in CC(=O)C(O)=CC(=O)O 494.5
ΔH = 667.7 - 990.9 = -323.2 kJ/mol